**Electron affinities of radicals (computed, isolated molecules, 298.15 K, ±0.5 kcal/mol)**

| radical | anion | electron affinity (kcal/mol) |
| --- | --- | --- |
| C[C]1C(=O)NC1CCl | C[C-]1C(=O)NC1CCl | 43.3 |
| CC1C(=O)[N]C1CCl | CC1C(=O)[N-]C1CCl | 72.4 |
| C[C]1C(=O)NC1CF | C[C-]1C(=O)NC1CF | 41.5 |
| CC1C(=O)[N]C1CF | CC1C(=O)[N-]C1CF | 70.8 |
| C[C]1C(=O)NC1Oc1ccccc1 | C[C-]1C(=O)NC1Oc1ccccc1 | 46.2 |
| CC1C(=O)[N]C1Oc1ccccc1 | CC1C(=O)[N-]C1Oc1ccccc1 | 75.9 |